# Computed conformers of C=CC/C=C/c1cccc(O)c1 (gas phase, atoms numbered as in the SMILES, hydrogens last, ±0.4 kJ/mol)

conformer	shape	ΔE (kJ/mol)
1	C1-C2-C3-C4 -117°; C2-C3-C4-C5 -117°; C4-C5-C6-C7 169°; C9-C10-O11-H23 180°	0.00
2	C1-C2-C3-C4 -117°; C2-C3-C4-C5 -117°; C4-C5-C6-C7 171°; C9-C10-O11-H23 0°	0.27
3	C1-C2-C3-C4 -117°; C2-C3-C4-C5 -118°; C4-C5-C6-C7 7°; C9-C10-O11-H23 0°	0.45
4	C1-C2-C3-C4 -118°; C2-C3-C4-C5 -119°; C4-C5-C6-C7 -14°; C9-C10-O11-H23 0°	0.49
5	C1-C2-C3-C4 -10°; C2-C3-C4-C5 116°; C4-C5-C6-C7 169°; C9-C10-O11-H23 -1°	0.75